Enthalpies of isomers of C5H6O3 (computed, isolated molecules, 298.15 K, machine-learned potential, ±0.18 kcal/mol)

isomer	enthalpy above the lowest of these (kcal/mol)
O=C(O)/C=C/C=C/O	0.0
O=C(O)/C=C\C=C\O	0.4
O=C(O)/C=C/C=C\O	1.2
O=C(O)/C=C\C=C/O	1.8